## Computed conformers (isolated molecules, atoms numbered as in the SMILES, hydrogens last, ±0.4 kJ/mol)

### CC(=O)N(c1nnc[nH]1)[C@H](C)[C@H]1CCCCN1/C=N/O

conformer: shape, ΔE (kJ/mol)
- 1: C1-C2-N4-C5 180°; C2-N4-C5-N6 178°; C2-N4-C10-C11 -113°; N4-C10-C12-C13 165°; C16-N17-C18-N19 0°; hydrogen bond N9-H···O3 1.90 Å, 0.00
- 2: C1-C2-N4-C5 -179°; C2-N4-C5-N6 177°; C2-N4-C10-C11 -118°; N4-C10-C12-C13 165°; C16-N17-C18-N19 169°; hydrogen bond N9-H···O3 1.91 Å, 9.30
- 3: C1-C2-N4-C5 -171°; C2-N4-C5-N6 163°; C2-N4-C10-C11 -108°; N4-C10-C12-C13 -177°; C16-N17-C18-N19 -150°; hydrogen bond N9-H···O3 1.95 Å, 12.87
- 4: C1-C2-N4-C5 -178°; C2-N4-C5-N6 -173°; C2-N4-C10-C11 65°; N4-C10-C12-C13 -180°; C16-N17-C18-N19 -3°; hydrogen bond N9-H···O3 1.93 Å, 12.90
- 5: C1-C2-N4-C5 -178°; C2-N4-C5-N6 179°; C2-N4-C10-C11 56°; N4-C10-C12-C13 -169°; C16-N17-C18-N19 -177°; hydrogen bond N9-H···O3 1.89 Å, 13.61

### CC(=O)N(c1nnc[nH]1)[C@H](C)[C@H]1CCCCN1/C=N\O

- 1: C1-C2-N4-C5 3°; C2-N4-C5-N6 92°; C2-N4-C10-C11 -102°; N4-C10-C12-C13 -163°; C16-N17-C18-N19 -59°; hydrogen bond N9-H···O20 2.09 Å, 0.00
- 2: C1-C2-N4-C5 17°; C2-N4-C5-N6 51°; C2-N4-C10-C11 -138°; N4-C10-C12-C13 -73°; C16-N17-C18-N19 52°; hydrogen bond N9-H···O20 2.10 Å, 11.55
- 3: C1-C2-N4-C5 -176°; C2-N4-C5-N6 167°; C2-N4-C10-C11 -103°; N4-C10-C12-C13 -167°; C16-N17-C18-N19 -91°; hydrogen bond N9-H···O3 1.93 Å, 14.13
- 4: C1-C2-N4-C5 -179°; C2-N4-C5-N6 -177°; C2-N4-C10-C11 57°; N4-C10-C12-C13 -169°; C16-N17-C18-N19 23°; hydrogen bond N9-H···O3 1.92 Å, 25.11
- 5: C1-C2-N4-C5 180°; C2-N4-C5-N6 173°; C2-N4-C10-C11 -124°; N4-C10-C12-C13 176°; C16-N17-C18-N19 -148°; hydrogen bond N9-H···O3 1.92 Å, 25.97